Computed electron affinities of radicals (gas phase, 298.15 K, ±2 kJ/mol)

radical,anion,electron affinity (kJ/mol)
C=Cc1cccnc1C[NH],C=Cc1cccnc1C[NH-],115
[CH2]C(=O)Nc1ncccc1C=C,C=Cc1cccnc1NC([CH2-])=O,198
C=Cc1cccnc1[N]C(C)=O,C=Cc1cccnc1[N-]C(C)=O,264